## Conformers (calculated, gas phase, atoms numbered as in the SMILES, hydrogens last, ±0.004 eV)

### C#CC(O)(O)Cc1ccc(C)cc1

| conformer | shape | energy above the lowest (eV) |
| --- | --- | --- |
| 1 | C2-C3-O4-H15 61°; C2-C3-O5-H16 171°; C2-C3-C6-C7 -172°; C3-C6-C7-C8 95° | 0.000 |
| 2 | C2-C3-O4-H15 61°; C2-C3-O5-H16 55°; C2-C3-C6-C7 -64°; C3-C6-C7-C8 93° | 0.055 |
| 3 | C2-C3-O4-H15 60°; C2-C3-O5-H16 57°; C2-C3-C6-C7 -65°; C3-C6-C7-C8 -87° | 0.055 |
| 4 | C2-C3-O4-H15 176°; C2-C3-O5-H16 -53°; C2-C3-C6-C7 57°; C3-C6-C7-C8 83° | 0.093 |
| 5 | C2-C3-O4-H15 -170°; C2-C3-O5-H16 170°; C2-C3-C6-C7 180°; C3-C6-C7-C8 89° | 0.123 |

### O=C1O[C@@H](C(F)(F)F)C[C@@H]1Cl

| conformer | shape | energy above the lowest (eV) |
| --- | --- | --- |
| 1 | O3-C4-C5-F6 60° | 0.000 |
| 2 | O3-C4-C5-F6 -58° | 0.011 |

### N[C@@](O)(C=O)CBr

| conformer | shape | energy above the lowest (eV) |
| --- | --- | --- |
| 1 | H8-N1-C2-O3 -45°; N1-C2-O3-H10 124°; N1-C2-C4-O5 -128°; N1-C2-C6-Br7 61°; hydrogen bond O3-H···O5 2.03 Å | 0.000 |
| 2 | H8-N1-C2-O3 114°; N1-C2-O3-H10 16°; N1-C2-C4-O5 2°; N1-C2-C6-Br7 -66°; hydrogen bond N1-H···O5 2.16 Å | 0.028 |
| 3 | H8-N1-C2-O3 71°; N1-C2-O3-H10 126°; N1-C2-C4-O5 -129°; N1-C2-C6-Br7 -58°; hydrogen bond O3-H···O5 2.00 Å | 0.034 |
| 4 | H8-N1-C2-O3 -145°; N1-C2-O3-H10 21°; N1-C2-C4-O5 24°; N1-C2-C6-Br7 56° | 0.042 |
| 5 | H8-N1-C2-O3 -62°; N1-C2-O3-H10 -164°; N1-C2-C4-O5 110°; N1-C2-C6-Br7 171° | 0.089 |

### Nc1ccc(NS(=O)(=O)c2n[nH]c(COCF)n2)c(Br)c1

| conformer | shape | energy above the lowest (eV) |
| --- | --- | --- |
| 1 | H22-N1-C2-C3 156°; C4-C5-N6-S7 55°; C5-N6-S7-O8 -61°; N6-S7-C10-N11 -121°; N12-C13-C14-O15 5° | 0.000 |
| 2 | H22-N1-C2-C3 -27°; C4-C5-N6-S7 -53°; C5-N6-S7-O8 61°; N6-S7-C10-N11 124°; N12-C13-C14-O15 -2° | 0.001 |
| 3 | H22-N1-C2-C3 28°; C4-C5-N6-S7 -57°; C5-N6-S7-O8 58°; N6-S7-C10-N11 117°; N12-C13-C14-O15 -8° | 0.010 |
| 4 | H22-N1-C2-C3 -156°; C4-C5-N6-S7 -70°; C5-N6-S7-O8 50°; N6-S7-C10-N11 88°; N12-C13-C14-O15 -12° | 0.012 |
| 5 | H22-N1-C2-C3 -158°; C4-C5-N6-S7 49°; C5-N6-S7-O8 159°; N6-S7-C10-N11 -132°; N12-C13-C14-O15 50° | 0.014 |